Effects of one substituent (calculated, isolated molecules, 298.15 K, ±2 kJ/mol):

**Bond dissociation enthalpy**

| substituent | molecule | product | bond dissociation enthalpy (kJ/mol) |
| --- | --- | --- | --- |
| acetyl | CC(=O)c1cccc(S(=O)(=O)NCC(C)C)c1 | CC(=O)c1[c]c(S(=O)(=O)NCC(C)C)ccc1 + [H] | 474.0 |
| acetoxy | CC(=O)Oc1cccc(S(=O)(=O)NCC(C)C)c1 | CC(=O)Oc1[c]c(S(=O)(=O)NCC(C)C)ccc1 + [H] | 480.8 |
| fluoro | CC(C)CNS(=O)(=O)c1cccc(F)c1 | CC(C)CNS(=O)(=O)c1[c]c(F)ccc1 + [H] | 488.2 |
| mercapto | CC(C)CNS(=O)(=O)c1cccc(S)c1 | CC(C)CNS(=O)(=O)c1[c]c(S)ccc1 + [H] | 478.3 |
| methoxy | COc1cccc(S(=O)(=O)NCC(C)C)c1 | COc1[c]c(S(=O)(=O)NCC(C)C)ccc1 + [H] | 477.6 |
| hydroxy | CC(C)CNS(=O)(=O)c1cccc(O)c1 | CC(C)CNS(=O)(=O)c1[c]c(O)ccc1 + [H] | 481.3 |
| methyl | Cc1cccc(S(=O)(=O)NCC(C)C)c1 | Cc1[c]c(S(=O)(=O)NCC(C)C)ccc1 + [H] | 477.2 |
| cyano | CC(C)CNS(=O)(=O)c1cccc(C#N)c1 | CC(C)CNS(=O)(=O)c1[c]c(C#N)ccc1 + [H] | 484.7 |
| acetamido | CC(=O)Nc1cccc(S(=O)(=O)NCC(C)C)c1 | CC(=O)Nc1[c]c(S(=O)(=O)NCC(C)C)ccc1 + [H] | 479.9 |
| bromo | CC(C)CNS(=O)(=O)c1cccc(Br)c1 | CC(C)CNS(=O)(=O)c1[c]c(Br)ccc1 + [H] | 482.8 |
| nitro | CC(C)CNS(=O)(=O)c1cccc([N+](=O)[O-])c1 | CC(C)CNS(=O)(=O)c1[c]c([N+](=O)[O-])ccc1 + [H] | 487.9 |
| isopropyl | CC(C)CNS(=O)(=O)c1cccc(C(C)C)c1 | CC(C)CNS(=O)(=O)c1[c]c(C(C)C)ccc1 + [H] | 474.1 |
| cyclopropyl | CC(C)CNS(=O)(=O)c1cccc(C2CC2)c1 | CC(C)CNS(=O)(=O)c1[c]c(C2CC2)ccc1 + [H] | 475.5 |
| carbamoyl | CC(C)CNS(=O)(=O)c1cccc(C(N)=O)c1 | CC(C)CNS(=O)(=O)c1[c]c(C(N)=O)ccc1 + [H] | 470.9 |
| amino | CC(C)CNS(=O)(=O)c1cccc(N)c1 | CC(C)CNS(=O)(=O)c1[c]c(N)ccc1 + [H] | 480.6 |
| formyl | CC(C)CNS(=O)(=O)c1cccc(C=O)c1 | CC(C)CNS(=O)(=O)c1[c]c(C=O)ccc1 + [H] | 480.7 |
| H | CC(C)CNS(=O)(=O)c1ccccc1 | CC(C)CNS(=O)(=O)c1[c]cccc1 + [H] | 477.7 |
| dimethylamino | CC(C)CNS(=O)(=O)c1cccc(N(C)C)c1 | CC(C)CNS(=O)(=O)c1[c]c(N(C)C)ccc1 + [H] | 472.1 |
| aminomethyl | CC(C)CNS(=O)(=O)c1cccc(CN)c1 | CC(C)CNS(=O)(=O)c1[c]c(CN)ccc1 + [H] | 476.7 |
| tert-butyl | CC(C)CNS(=O)(=O)c1cccc(C(C)(C)C)c1 | CC(C)CNS(=O)(=O)c1[c]c(C(C)(C)C)ccc1 + [H] | 471.6 |
| chloro | CC(C)CNS(=O)(=O)c1cccc(Cl)c1 | CC(C)CNS(=O)(=O)c1[c]c(Cl)ccc1 + [H] | 484.9 |
| ethynyl | C#Cc1cccc(S(=O)(=O)NCC(C)C)c1 | C#Cc1[c]c(S(=O)(=O)NCC(C)C)ccc1 + [H] | 482.7 |
| hydroxymethyl | CC(C)CNS(=O)(=O)c1cccc(CO)c1 | CC(C)CNS(=O)(=O)c1[c]c(CO)ccc1 + [H] | 478.2 |
| methoxycarbonyl | COC(=O)c1cccc(S(=O)(=O)NCC(C)C)c1 | COC(=O)c1[c]c(S(=O)(=O)NCC(C)C)ccc1 + [H] | 481.2 |
| methylsulfonyl | CC(C)CNS(=O)(=O)c1cccc(S(C)(=O)=O)c1 | CC(C)CNS(=O)(=O)c1[c]c(S(C)(=O)=O)ccc1 + [H] | 481.6 |
| methylthio | CSc1cccc(S(=O)(=O)NCC(C)C)c1 | CSc1[c]c(S(=O)(=O)NCC(C)C)ccc1 + [H] | 475.6 |
| trifluoromethyl | CC(C)CNS(=O)(=O)c1cccc(C(F)(F)F)c1 | CC(C)CNS(=O)(=O)c1[c]c(C(F)(F)F)ccc1 + [H] | 483.1 |
| ethyl | CCc1cccc(S(=O)(=O)NCC(C)C)c1 | CCc1[c]c(S(=O)(=O)NCC(C)C)ccc1 + [H] | 476.7 |
| carboxy | CC(C)CNS(=O)(=O)c1cccc(C(=O)O)c1 | CC(C)CNS(=O)(=O)c1[c]c(C(=O)O)ccc1 + [H] | 481.8 |
| vinyl | C=Cc1cccc(S(=O)(=O)NCC(C)C)c1 | C=Cc1[c]c(S(=O)(=O)NCC(C)C)ccc1 + [H] | 475.3 |

| substituent | molecule | product | bond dissociation enthalpy (kJ/mol) |
| --- | --- | --- | --- |
| methylsulfonyl | CS(=O)(=O)COc1cccc(Cl)c1 | CS(=O)(=O)COc1[c]c(Cl)ccc1 + [H] | 481.1 |
| carboxy | O=C(O)COc1cccc(Cl)c1 | O=C(O)COc1[c]c(Cl)ccc1 + [H] | 477.1 |
| cyclopropyl | Clc1cccc(OCC2CC2)c1 | Clc1[c]c(OCC2CC2)ccc1 + [H] | 478.2 |
| methoxy | COCOc1cccc(Cl)c1 | COCOc1[c]c(Cl)ccc1 + [H] | 481.3 |
| ethyl | CCCOc1cccc(Cl)c1 | CCCOc1[c]c(Cl)ccc1 + [H] | 478.7 |
| H | COc1cccc(Cl)c1 | COc1[c]c(Cl)ccc1 + [H] | 478.7 |
| trifluoromethyl | FC(F)(F)COc1cccc(Cl)c1 | FC(F)(F)COc1[c]c(Cl)ccc1 + [H] | 479.1 |
| formyl | O=CCOc1cccc(Cl)c1 | O=CCOc1[c]c(Cl)ccc1 + [H] | 479.5 |
| bromo | Clc1cccc(OCBr)c1 | Clc1[c]c(OCBr)ccc1 + [H] | 479.4 |
| acetyl | CC(=O)COc1cccc(Cl)c1 | CC(=O)COc1[c]c(Cl)ccc1 + [H] | 480.3 |
| hydroxymethyl | OCCOc1cccc(Cl)c1 | OCCOc1[c]c(Cl)ccc1 + [H] | 479.2 |
| chloro | ClCOc1cccc(Cl)c1 | ClCOc1[c]c(Cl)ccc1 + [H] | 479.8 |
| mercapto | SCOc1cccc(Cl)c1 | SCOc1[c]c(Cl)ccc1 + [H] | 475.0 |
| acetoxy | CC(=O)OCOc1cccc(Cl)c1 | CC(=O)OCOc1[c]c(Cl)ccc1 + [H] | 480.6 |
| phenyl | Clc1cccc(OCc2ccccc2)c1 | Clc1[c]c(OCc2ccccc2)ccc1 + [H] | 477.0 |
| methyl | CCOc1cccc(Cl)c1 | CCOc1[c]c(Cl)ccc1 + [H] | 478.6 |
| vinyl | C=CCOc1cccc(Cl)c1 | C=CCOc1[c]c(Cl)ccc1 + [H] | 478.6 |
| methylthio | CSCOc1cccc(Cl)c1 | CSCOc1[c]c(Cl)ccc1 + [H] | 475.2 |
| amino | NCOc1cccc(Cl)c1 | NCOc1[c]c(Cl)ccc1 + [H] | 474.7 |
| ethynyl | C#CCOc1cccc(Cl)c1 | C#CCOc1[c]c(Cl)ccc1 + [H] | 479.0 |
| fluoro | FCOc1cccc(Cl)c1 | FCOc1[c]c(Cl)ccc1 + [H] | 482.2 |
| hydroxy | OCOc1cccc(Cl)c1 | OCOc1[c]c(Cl)ccc1 + [H] | 479.7 |
| benzyl | Clc1cccc(OCCc2ccccc2)c1 | Clc1[c]c(OCCc2ccccc2)ccc1 + [H] | 479.1 |
| nitro | O=[N+]([O-])COc1cccc(Cl)c1 | O=[N+]([O-])COc1[c]c(Cl)ccc1 + [H] | 479.2 |
| dimethylamino | CN(C)COc1cccc(Cl)c1 | CN(C)COc1[c]c(Cl)ccc1 + [H] | 477.1 |
| acetamido | CC(=O)NCOc1cccc(Cl)c1 | CC(=O)NCOc1[c]c(Cl)ccc1 + [H] | 484.2 |
| aminomethyl | NCCOc1cccc(Cl)c1 | NCCOc1[c]c(Cl)ccc1 + [H] | 479.0 |
| isopropyl | CC(C)COc1cccc(Cl)c1 | CC(C)COc1[c]c(Cl)ccc1 + [H] | 478.8 |
| methoxycarbonyl | COC(=O)COc1cccc(Cl)c1 | COC(=O)COc1[c]c(Cl)ccc1 + [H] | 477.2 |
| tert-butyl | CC(C)(C)COc1cccc(Cl)c1 | CC(C)(C)COc1[c]c(Cl)ccc1 + [H] | 478.9 |
| cyano | N#CCOc1cccc(Cl)c1 | N#CCOc1[c]c(Cl)ccc1 + [H] | 479.1 |
| carbamoyl | NC(=O)COc1cccc(Cl)c1 | NC(=O)COc1[c]c(Cl)ccc1 + [H] | 480.4 |

**Proton affinity**

| substituent | molecule | product | proton affinity (kJ/mol) |
| --- | --- | --- | --- |
| 4-cyanophenyl | N#Cc1ccc(C(O)(C#N)CBr)cc1 | N#Cc1ccc(C([OH2+])(C#N)CBr)cc1 | 719.9 |
| H | N#CC(O)CBr | N#CC([OH2+])CBr | 708.8 |
| fluoromethyl | N#CC(O)(CF)CBr | N#CC([OH2+])(CF)CBr | 717.1 |
| cyanomethyl | N#CCC(O)(C#N)CBr | N#CCC([OH2+])(C#N)CBr | 699.1 |
| 4-chlorophenyl | N#CC(O)(CBr)c1ccc(Cl)cc1 | N#CC([OH2+])(CBr)c1ccc(Cl)cc1 | 742.1 |
| vinyl | C=CC(O)(C#N)CBr | C=CC([OH2+])(C#N)CBr | 740.9 |